# Enthalpies of isomers of C18H32S (calculated, isolated molecules, 298.15 K, ±1.2 kJ/mol)

| isomer | ΔH relative to the lowest isomer listed (kJ/mol) |
| --- | --- |
| C1CSCC[C@H](C[C@@H]2CCCC[C@H]3CCCC[C@H]32)C1 | 0 |
| C1CSCC[C@H](C[C@H]2CCCC[C@H]3CCCC[C@@H]32)C1 | 8 |
| C1CSCC[C@H](C[C@H]2CCCC[C@H]3CCCC[C@H]32)C1 | 9 |
| C1CSCC[C@H](C[C@H]2CCCC[C@@H]3CCCC[C@@H]32)C1 | 11 |